# Reaction energies (calculated, gas phase, 298.15 K, machine-learned potential, ±2 kJ/mol)

reaction	type	heat of reaction (kJ/mol)	Gibbs energy of reaction (kJ/mol)
NCNC(=O)OCN + ClCl (chlorine) → NCOC(=O)NC(N)Cl + Cl (hydrogen chloride)	chlorination of a saturated carbon	-125.5	-121.1
NCNC(=O)OCN + ClCl (chlorine) → NCNC(=O)OC(N)Cl + Cl (hydrogen chloride)	chlorination of a saturated carbon	-124.0	-121.4
NCNC(=O)OCN + O (water) → NCNC(=O)O + NCO	hydrolysis of the C(=O)-O bond	13.4	8.5
NCNC(=O)OCN + O (water) → NCN + NCOC(=O)O	hydrolysis of the C(=O)-N bond	35.9	33.3
CC(=O)NC(=O)NCl + C (methane) → CC (ethane) + O=CNC(=O)NCl	exchange of groups with methane	40.9	39.8
CC(=O)NC(=O)NCl + O (water) → CC(N)=O (acetamide) + O=C(O)NCl	hydrolysis of the C(=O)-N bond	11.8	2.8
CC(=O)NC(=O)NCl + ClCl (chlorine) → O=C(CCl)NC(=O)NCl + Cl (hydrogen chloride)	chlorination of a saturated carbon	-105.1	-100.8
CC(=O)NC(=O)NCl + O (water) → CC(=O)O (acetic acid) + NC(=O)NCl	hydrolysis of the C(=O)-N bond	-2.1	-9.1
CC(=O)NCCC(C)S + C (methane) → CCCNC(C)=O + CCS	exchange of groups with methane	19.1	8.2
CC(=O)NCCC(C)S + ClCl (chlorine) → CC(=O)NC(Cl)CC(C)S + Cl (hydrogen chloride)	chlorination of a saturated carbon	-129.3	-122.9
CC(=O)NCCC(C)S + O (water) → CC(=O)O (acetic acid) + CC(S)CCN	hydrolysis of the C(=O)-N bond	22.6	17.9
CC(=O)NCCC(C)S + ClCl (chlorine) → CC(S)CCNC(=O)CCl + Cl (hydrogen chloride)	chlorination of a saturated carbon	-115.6	-110.0
CC(OO)B(O)O → CC(=O)B(O)O + O (water)	loss of water from the hydroperoxide	-258.3	-304.0
CC(OO)B(O)O + [H][H] (hydrogen) → CC(O)B(O)O + O (water)	reduction of the hydroperoxide with hydrogen	-329.4	-337.9
CC(OO)B(O)O + ClCl (chlorine) → CC(Cl)(OO)B(O)O + Cl (hydrogen chloride)	chlorination of a saturated carbon	-150.3	-145.0
CC(OO)B(O)O + CSC (dimethyl sulfide) → CC(O)B(O)O + CS(C)=O (dimethyl sulfoxide)	oxidation of dimethyl sulfide by the hydroperoxide	-201.8	-199.5
CC(OO)B(O)O + C (methane) → CC (ethane) + OOCB(O)O	exchange of groups with methane	21.8	17.3
CC(OO)B(O)O + ClCl (chlorine) → OOC(CCl)B(O)O + Cl (hydrogen chloride)	chlorination of a saturated carbon	-132.2	-129.1
CCCS(=O)(=O)NCO + ClCl (chlorine) → CCC(Cl)S(=O)(=O)NCO + Cl (hydrogen chloride)	chlorination of a saturated carbon	-105.6	-102.6
CCCS(=O)(=O)NCO → CCCS(=O)(=O)NC=O + [H][H] (hydrogen)	loss of hydrogen from the alcohol	45.9	7.7
CCCS(=O)(=O)NCO + C (methane) → CCC (propane) + CS(=O)(=O)NCO	exchange of groups with methane	14.8	8.0
CCCS(=O)(=O)NCO + ClCl (chlorine) → O=S(=O)(CCCCl)NCO + Cl (hydrogen chloride)	chlorination of a saturated carbon	-113.3	-111.5
CC(=O)N=CNC(C)=O + ClCl (chlorine) → CC(=O)N=CNC(=O)CCl + Cl (hydrogen chloride)	chlorination of a saturated carbon	-99.2	-97.3
CC(=O)N=CNC(C)=O + ClCl (chlorine) → CC(=O)NC=NC(=O)CCl + Cl (hydrogen chloride)	chlorination of a saturated carbon	-94.6	-94.0
CC(=O)N=CNC(C)=O + [H][H] (hydrogen) → CC(=O)NCNC(C)=O	hydrogenation of the C=N bond	-112.0	-77.1
CC(=O)N=CNC(C)=O + C (methane) → CC (ethane) + CC(=O)N=CNC=O	exchange of groups with methane	45.9	42.6
CC(=O)N=CNC(C)=O + O (water) → CC(=O)N=CN + CC(=O)O (acetic acid)	hydrolysis of the C(=O)-N bond	-6.6	-11.8
CCc1cncc(O)c1 + O[N+](=O)[O-] (nitric acid) → CCc1cnc([N+](=O)[O-])c(O)c1 + O (water)	nitration of the aromatic ring with nitric acid	-140.2	-132.5
CCc1cncc(O)c1 + O[N+](=O)[O-] (nitric acid) → CCc1cncc(O)c1[N+](=O)[O-] + O (water)	nitration of the aromatic ring with nitric acid	-117.9	-107.6
CCc1cncc(O)c1 + C (methane) → CC (ethane) + Cc1cncc(O)c1	exchange of groups with methane	10.7	5.3
CCc1cncc(O)c1 + ClCl (chlorine) → CCc1cncc(O)c1Cl + Cl (hydrogen chloride)	chlorination of the aromatic ring	-128.6	-124.5
CCc1cncc(O)c1 + ClCl (chlorine) → Oc1cncc(CCCl)c1 + Cl (hydrogen chloride)	chlorination of a saturated carbon	-118.8	-117.2
CCc1cncc(O)c1 + ClCl (chlorine) → CCc1cc(O)cnc1Cl + Cl (hydrogen chloride)	chlorination of the aromatic ring	-129.0	-125.5
CCc1cncc(O)c1 + ClCl (chlorine) → CC(Cl)c1cncc(O)c1 + Cl (hydrogen chloride)	chlorination of a saturated carbon	-124.0	-120.5
CC(C)C(C)(C)CO + C (methane) → CC(C)C(C)C + CCO (ethanol)	exchange of groups with methane	15.6	5.5
CC(C)C(C)(C)CO → CC(C)C(C)(C)C=O + [H][H] (hydrogen)	loss of hydrogen from the alcohol	65.6	27.3
CC(C)C(C)(C)CO + ClCl (chlorine) → CC(C)C(C)(C)C(O)Cl + Cl (hydrogen chloride)	chlorination of a saturated carbon	-141.7	-138.3
CC(C)C(C)(C)CO + ClCl (chlorine) → CC(C)(Cl)C(C)(C)CO + Cl (hydrogen chloride)	chlorination of a saturated carbon	-134.7	-127.2
CC(C)C(C)(C)CO + C (methane) → CC(C)C (isobutane) + CC(C)CO	exchange of groups with methane	8.1	-1.2
CO[SiH2]C(=O)OC + O (water) → CO (methanol) + CO[SiH2]C(=O)O	hydrolysis of the C(=O)-O bond	21.5	16.4
CO[SiH2]C(=O)OC + ClCl (chlorine) → COC(=O)[SiH2]OCCl + Cl (hydrogen chloride)	chlorination of a saturated carbon	-131.6	-126.2
CO[SiH2]C(=O)OC + ClCl (chlorine) → CO[SiH2]C(=O)OCCl + Cl (hydrogen chloride)	chlorination of a saturated carbon	-117.3	-115.0
CC#CCSC + ClCl (chlorine) → CC#CCSCCl + Cl (hydrogen chloride)	chlorination of a saturated carbon	-117.2	-113.4
CC#CCSC + [H][H] (hydrogen) → CC=CCSC	hydrogenation of the C#C bond to C=C	-169.1	-128.6
CC#CCSC + OO (hydrogen peroxide) → CC#CCS(C)=O + O (water)	oxidation of the sulfur atom with hydrogen peroxide	-222.7	-216.2
CC#CCSC + ClCl (chlorine) → CSCC#CCCl + Cl (hydrogen chloride)	chlorination of a saturated carbon	-101.8	-98.1
CC#CCSC + C (methane) → C#CC (propyne) + CCSC	exchange of groups with methane	21.5	20.7
C[N+]([O-])=CC=O + C#N (hydrogen cyanide) → C[N+]([O-])=CC(O)C#N	addition of hydrogen cyanide to the carbonyl group	-52.4	-4.4
C[N+]([O-])=CC=O + ClCl (chlorine) → O=CC=[N+]([O-])CCl + Cl (hydrogen chloride)	chlorination of a saturated carbon	-95.8	-93.8
C[N+]([O-])=CC=O + C (methane) → C=[N+](C)[O-] + CC=O (acetaldehyde)	exchange of groups with methane	26.9	18.7
C[N+]([O-])=CC=O + CO (methanol) → COC(O)C=[N+](C)[O-]	addition of methanol to the carbonyl group	-47.9	7.1
C[N+]([O-])=CC=O + O (water) → C[N+]([O-])=CC(O)O	hydration of the carbonyl group	-26.4	22.4
C[N+]([O-])=CC=O + NO (hydroxylamine) → C[N+]([O-])=CC=NO + O (water)	oxime formation	-64.7	-58.4
C[N+]([O-])=CC=O + CN (methylamine) → CN=CC=[N+](C)[O-] + O (water)	imine formation with methylamine	-32.0	-26.4
C[N+]([O-])=CC=O + OO (hydrogen peroxide) → C[N+]([O-])=CC(=O)O + O (water)	oxidation of the C(=O)-H group with hydrogen peroxide	-375.9	-367.3
Nc1c[nH]c(F)n1 + O[N+](=O)[O-] (nitric acid) → Nc1nc(F)[nH]c1[N+](=O)[O-] + O (water)	nitration of the aromatic ring with nitric acid	-147.2	-140.0
Nc1c[nH]c(F)n1 + ClCl (chlorine) → Nc1nc(F)[nH]c1Cl + Cl (hydrogen chloride)	chlorination of the aromatic ring	-108.7	-107.6